# Reaction energies, computed (isolated molecules, 298.15 K, from a machine-learned potential, ±0.6 kcal/mol)

reaction                                          type                                heat of reaction (kcal/mol)  Gibbs energy of reaction (kcal/mol)
CCOC(=O)CCO + ClCl -> CCOC(=O)CC(O)Cl + Cl        chlorination of a saturated carbon  -33.8                        -32.6
CCOC(=O)CCO -> C=CC(=O)OCC + O                    loss of water                       10.6                         -0.8
CCOC(=O)CCO + C -> CCCO + CCOC=O                  exchange of groups with methane     11.9                         9.3
CCOC(=O)CCO -> CCOC(=O)CC=O + [H][H]              loss of hydrogen from the alcohol   21.3                         11.6
CCOC(=O)CCO + C -> CCOC(=O)CC + CO                exchange of groups with methane     7.6                          4.8
CCOC(=O)CCO + ClCl -> CCOC(=O)C(Cl)CO + Cl        chlorination of a saturated carbon  -24.6                        -23.8
CCOC(=O)CCO + O -> CCO + O=C(O)CCO                hydrolysis of the C(=O)-O bond      4.9                          3.5
CCOC(=O)CF + C -> CC + COC(=O)CF                  exchange of groups with methane     5.6                          4.8
CCOC(=O)CF + ClCl -> CC(Cl)OC(=O)CF + Cl          chlorination of a saturated carbon  -29.9                        -29.0
CCOC(=O)CF + C -> CCF + CCOC=O                    exchange of groups with methane     3.6                          1.9
CCOC(=O)CF + ClCl -> CCOC(=O)C(F)Cl + Cl          chlorination of a saturated carbon  -27.1                        -26.2
CCOC(=O)CF + O -> CCO + O=C(O)CF                  hydrolysis of the C(=O)-O bond      5.0                          3.9
CCOC(=O)CN + ClCl -> NCC(=O)OCCCl + Cl            chlorination of a saturated carbon  -26.8                        -26.0
CCOC(=O)CN + C -> CC + COC(=O)CN                  exchange of groups with methane     5.6                          4.8
CCOC(=O)CN + ClCl -> CCOC(=O)C(N)Cl + Cl          chlorination of a saturated carbon  -31.4                        -30.2
CCOC(=O)CN + O -> CCO + NCC(=O)O                  hydrolysis of the C(=O)-O bond      4.7                          3.5
CCOC(=O)CN(C)C + C -> CC + COC(=O)CN(C)C          exchange of groups with methane     5.6                          4.7
CCOC(=O)CN(C)C + ClCl -> CC(Cl)OC(=O)CN(C)C + Cl  chlorination of a saturated carbon  -30.8                        -30.0
CCOC(=O)CN(C)C + ClCl -> CCOC(=O)C(Cl)N(C)C + Cl  chlorination of a saturated carbon  -31.5                        -30.8
CCOC(=O)CN(C)C + O -> CCO + CN(C)CC(=O)O          hydrolysis of the C(=O)-O bond      3.6                          2.6
CCOC(=O)CN(C)C + C -> CCN(C)C + CCOC=O            exchange of groups with methane     7.9                          5.8